**Heats of reaction, calculated (isolated molecules, 298.15 K, ±0.03 eV)**

reaction: heat of reaction (eV)
O=C(O)C1COC(c2ccccc2)C1 + ClCl ⇌ O=C(O)C1COC(c2ccc(Cl)cc2)C1 + Cl: -1.277
O=C(O)C1COC(c2ccccc2)C1 + O[N+](=O)[O-] ⇌ O=C(O)C1COC(c2ccc([N+](=O)[O-])cc2)C1 + O: -1.349
O=C(O)C1COC(c2ccccc2)C1 + C ⇌ CC1COC(c2ccccc2)C1 + O=CO: 0.358
O=C(O)C1COC(c2ccccc2)C1 + ClCl ⇌ O=C(O)C1COC(c2ccccc2Cl)C1 + Cl: -1.302
CSc1ccccc1Cc1ccccc1 + ClCl ⇌ ClCSc1ccccc1Cc1ccccc1 + Cl: -1.216
CSc1ccccc1Cc1ccccc1 + ClCl ⇌ CSc1cccc(Cl)c1Cc1ccccc1 + Cl: -1.256
CSc1ccccc1Cc1ccccc1 + ClCl ⇌ CSc1c(Cl)cccc1Cc1ccccc1 + Cl: -1.233
CSc1ccccc1Cc1ccccc1 + OO ⇌ CS(=O)c1ccccc1Cc1ccccc1 + O: -2.226
COC(CC1CC1)=NC[Si](C)(C)C + [H][H] ⇌ COC(CC1CC1)NC[Si](C)(C)C: -0.537
COC(CC1CC1)=NC[Si](C)(C)C + C ⇌ CC1CC1 + COC(C)=NC[Si](C)(C)C: 0.084
COC(CC1CC1)=NC[Si](C)(C)C + [H][H] ⇌ COC(CC(C)C)=NC[Si](C)(C)C: -1.681
COC(CC1CC1)=NC[Si](C)(C)C + ClCl ⇌ COC(CC1CC1)=NC[Si](C)(C)CCl + Cl: -1.120
NC(=O)N1CCCOC1 + O ⇌ N + O=C(O)N1CCCOC1: -0.057
NC(=O)N1CCCOC1 + ClCl ⇌ NC(=O)N1CCCOC1Cl + Cl: -1.495
NC(=O)N1CCCOC1 + ClCl ⇌ NC(=O)N1CCC(Cl)OC1 + Cl: -1.461
COC(N)C(=O)OCOC(C)=O + ClCl ⇌ COC(N)C(=O)OC(Cl)OC(C)=O + Cl: -1.171
COC(N)C(=O)OCOC(C)=O + ClCl ⇌ COC(N)(Cl)C(=O)OCOC(C)=O + Cl: -1.344
COC(N)C(=O)OCOC(C)=O + O ⇌ CC(=O)O + COC(N)C(=O)OCO: -0.082
COC(N)C(=O)OCOC(C)=O + O ⇌ CC(=O)OCO + COC(N)C(=O)O: -0.067
C#CCNC(=O)c1cccc(C(F)(F)F)c1 + ClCl ⇌ C#CC(Cl)NC(=O)c1cccc(C(F)(F)F)c1 + Cl: -1.185
C#CCNC(=O)c1cccc(C(F)(F)F)c1 + C ⇌ C#CCNC(=O)c1cccc(C)c1 + FC(F)F: 0.198
C#CCNC(=O)c1cccc(C(F)(F)F)c1 + ClCl ⇌ C#CCNC(=O)c1cc(C(F)(F)F)ccc1Cl + Cl: -1.137
C#CCNC(=O)c1cccc(C(F)(F)F)c1 + ClCl ⇌ C#CCNC(=O)c1cc(Cl)cc(C(F)(F)F)c1 + Cl: -1.215